Reaction energies, calculated (gas phase, 298.15 K, ±0.8 kcal/mol)

| reaction | type | heat of reaction (kcal/mol) | ΔG (kcal/mol) |
| --- | --- | --- | --- |
| N#CN1COC(OCC(C=NO)S(N)(=O)=O)C1 + ClCl → N#CN1CC(OCC(C=NO)S(N)(=O)=O)OC1Cl + Cl | chlorination of a saturated carbon | -29.3 | -29.9 |
| N#CNC12NCCCCC1CCC2OC(F)(F)F + ClCl → N#CNC12NCCCCC1(Cl)CCC2OC(F)(F)F + Cl | chlorination of a saturated carbon | -27.3 | -26.4 |
| N#CNCc1nnns1 + ClCl → N#CNC(Cl)c1nnns1 + Cl | chlorination of a saturated carbon | -27.2 | -26.6 |
| N#CNNc1nnon1 + O → NC(=O)NNc1nnon1 | addition of water to the C≡N bond | -35.6 | -24.1 |